Reaction thermochemistry (calculated, gas phase, 298.15 K, ±0.7 kcal/mol)

{"reaction": "C=COCC=CS + O (water) -> C=COCCC(O)S", "type": "addition of water to the C=C bond", "reaction_enthalpy_kcal_per_mol": -12.4, "delta_g_kcal_per_mol": -1.2}
{"reaction": "C=COCC=CS + BrBr (bromine) -> C=COCC(Br)C(S)Br", "type": "addition of bromine to the C=C bond", "reaction_enthalpy_kcal_per_mol": -26.7, "delta_g_kcal_per_mol": -15.0}
{"reaction": "Cc1ccc2c(Cl)c[nH]c2c1 + ClCl (chlorine) -> Cc1cc(Cl)c2c(Cl)c[nH]c2c1 + Cl (hydrogen chloride)", "type": "chlorination of the aromatic ring", "reaction_enthalpy_kcal_per_mol": -27.6, "delta_g_kcal_per_mol": -27.1}
{"reaction": "Cc1ccc2c(Cl)c[nH]c2c1 + O[N+](=O)[O-] (nitric acid) -> Cc1ccc2c(Cl)c([N+](=O)[O-])[nH]c2c1 + O (water)", "type": "nitration of the aromatic ring with nitric acid", "reaction_enthalpy_kcal_per_mol": -27.4, "delta_g_kcal_per_mol": -25.8}
{"reaction": "C=CCOC(=O)C(O)F + BrBr (bromine) -> O=C(OCC(Br)CBr)C(O)F", "type": "addition of bromine to the C=C bond", "reaction_enthalpy_kcal_per_mol": -28.6, "delta_g_kcal_per_mol": -16.6}
{"reaction": "C=CCOC(=O)C(O)F + C (methane) -> C=CCOC(C)=O + OCF", "type": "exchange of groups with methane", "reaction_enthalpy_kcal_per_mol": 2.4, "delta_g_kcal_per_mol": -0.5}
{"reaction": "CSCNC(=O)OCC(C)(C)C + O (water) -> CC(C)(C)COC(=O)O + CSCN", "type": "hydrolysis of the C(=O)-N bond", "reaction_enthalpy_kcal_per_mol": 8.0, "delta_g_kcal_per_mol": 6.2}
{"reaction": "CSCNC(=O)OCC(C)(C)C + ClCl (chlorine) -> CSCNC(=O)OC(Cl)C(C)(C)C + Cl (hydrogen chloride)", "type": "chlorination of a saturated carbon", "reaction_enthalpy_kcal_per_mol": -30.9, "delta_g_kcal_per_mol": -29.9}